A relaxed molecule: calculated positions (Å); atoms in the order of the SMILES, hydrogens last

atom x y z
C1 0.561 3.936 1.551
C2 0.768 2.450 1.811
C3 1.632 1.822 0.730
S4 1.904 0.053 0.959
C5 0.371 -0.557 0.324
O6 -0.489 0.158 -0.134
C7 0.229 -2.061 0.429
C8 -0.927 -2.555 -0.415
C9 -0.683 -2.340 -1.895
C10 -1.891 -2.413 -2.788
O11 0.428 -2.126 -2.326
H12 1.514 4.465 1.528
H13 0.067 4.095 0.593
H14 -0.055 4.387 2.327
H15 1.240 2.297 2.783
H16 -0.194 1.936 1.833
H17 1.182 1.950 -0.253
H18 2.628 2.265 0.715
H19 1.167 -2.522 0.118
H20 0.076 -2.305 1.482
H21 -1.082 -3.626 -0.261
H22 -1.856 -2.058 -0.134
H23 -1.587 -2.441 -3.829
H24 -2.499 -3.284 -2.544
H25 -2.503 -1.528 -2.610

Bonds of each atom but hydrogen, with their lengths:
C1: C2 1.523, H12 1.090, H13 1.090, H14 1.089
C2: C1 1.523, C3 1.520, H15 1.091, H16 1.091
C3: C2 1.520, S4 1.804, H17 1.089, H18 1.090
S4: C3 1.804, C5 1.768
C5: S4 1.768, O6 1.209, C7 1.514
O6: C5 1.209
C7: C5 1.514, C8 1.514, H19 1.090, H20 1.092
C8: C7 1.514, C9 1.515, H21 1.093, H22 1.090
C9: C8 1.515, C10 1.504, O11 1.211
C10: C9 1.504, H23 1.085, H24 1.090, H25 1.091
O11: C9 1.211

Double bonds: C5=O6, C9=O11

SMILES: CCCSC(=O)CCC(C)=O